Heats of reaction (computed, gas phase, 298.15 K, from a machine-learned potential, ±3 kJ/mol)

reaction: reaction enthalpy (kJ/mol)
- COC(=O)c1cc(C=O)on1 + hydroxylamine, NO = COC(=O)c1cc(C=NO)on1 + water, O: -66